# Conformers of CC(=O)[C@@H]1O[C@@H]1CC#N (calculated, gas phase, atoms numbered as in the SMILES, hydrogens last, machine-learned potential, ±0.4 kJ/mol)

conformer: shape, relative energy (kJ/mol)
1: C1-C2-C4-O5 -168°; O5-C6-C7-C8 -156°, 0.0
2: C1-C2-C4-O5 -15°; O5-C6-C7-C8 81°, 6.6
3: C1-C2-C4-O5 -38°; O5-C6-C7-C8 -32°, 9.1
4: C1-C2-C4-O5 -60°; O5-C6-C7-C8 -171°, 12.4